# Calculated vibrations (gas phase, harmonic)

## COC(=O)[C@](N)(O)CCN, C5H12N2O3

Frequencies (harmonic, cm-1): 47, 86, 117, 156, 169, 195, 228, 251, 257, 278, 326, 372, 391, 423, 475, 527, 563, 629, 764, 817, 838, 878, 908, 943, 1006, 1020, 1060, 1084, 1114, 1134, 1184, 1208, 1224, 1279, 1289, 1327, 1363, 1398, 1431, 1445, 1472, 1484, 1497, 1508, 1520, 1642, 1658, 1783, 3003, 3048, 3065, 3097, 3111, 3149, 3178, 3494, 3501, 3590, 3590, 3725
Zero-point energy: 492.4 kJ/mol
Entropy at 298.15 K (vibrations below 60 cm^-1 counted as 60): 435.8 J/(mol K)
Rotational constants (GHz): 1.540, 1.260, 0.955

## COC(=O)[C@](N)(O)COC(F)(F)F, C5H8F3NO4

Frequencies (harmonic, cm-1): 18, 39, 56, 102, 126, 143, 164, 174, 214, 221, 295, 336, 353, 373, 388, 440, 445, 482, 557, 614, 628, 655, 696, 798, 843, 896, 909, 960, 1015, 1066, 1096, 1098, 1186, 1200, 1214, 1227, 1259, 1271, 1283, 1316, 1376, 1416, 1443, 1482, 1498, 1506, 1513, 1680, 1803, 3070, 3084, 3156, 3164, 3188, 3504, 3590, 3808
Zero-point energy: 397.4 kJ/mol
Entropy at 298.15 K (vibrations below 60 cm^-1 counted as 60): 487.4 J/(mol K)
Rotational constants (GHz): 1.163, 0.515, 0.437

## COC(=O)[C@](N)(O)C[SiH3], C4H11NO3Si

Frequencies (harmonic, cm-1): 51, 66, 123, 137, 158, 182, 213, 270, 307, 331, 362, 374, 428, 475, 525, 543, 597, 681, 774, 795, 838, 853, 865, 952, 960, 975, 978, 1034, 1077, 1136, 1185, 1215, 1230, 1233, 1271, 1336, 1450, 1461, 1491, 1498, 1506, 1658, 1780, 2244, 2244, 2276, 3046, 3070, 3128, 3155, 3188, 3496, 3587, 3754
Zero-point energy: 410.1 kJ/mol
Entropy at 298.15 K (vibrations below 60 cm^-1 counted as 60): 434.7 J/(mol K)
Rotational constants (GHz): 1.660, 1.130, 0.879

## COC(=O)[C@](N)(O)Cc1ccc(C#N)cc1, C11H12N2O3

Frequencies (harmonic, cm-1): 29, 33, 60, 74, 106, 141, 154, 162, 189, 232, 252, 279, 294, 331, 364, 393, 410, 419, 435, 465, 502, 544, 549, 578, 626, 656, 722, 752, 794, 827, 848, 857, 864, 890, 917, 976, 993, 998, 1033, 1043, 1099, 1133, 1176, 1185, 1200, 1218, 1221, 1236, 1240, 1268, 1310, 1321, 1346, 1359, 1443, 1464, 1481, 1498, 1499, 1506, 1548, 1611, 1660, 1670, 1781, 2279, 3054, 3068, 3130, 3153, 3187, 3188, 3201, 3208, 3215, 3495, 3578, 3727
Zero-point energy: 578.7 kJ/mol
Entropy at 298.15 K (vibrations below 60 cm^-1 counted as 60): 521.8 J/(mol K)
Rotational constants (GHz): 0.986, 0.319, 0.282

## COC(=O)[C@](N)(O)Cc1ccccc1, C10H13NO3

Frequencies (harmonic, cm-1): 32, 39, 65, 104, 127, 157, 184, 229, 234, 274, 306, 334, 366, 396, 408, 415, 465, 484, 543, 610, 628, 634, 712, 760, 791, 838, 844, 862, 884, 913, 935, 989, 998, 1006, 1019, 1034, 1052, 1087, 1118, 1172, 1173, 1185, 1200, 1220, 1234, 1241, 1276, 1311, 1334, 1352, 1367, 1462, 1478, 1487, 1498, 1500, 1506, 1534, 1632, 1654, 1670, 1780, 3049, 3066, 3124, 3151, 3173, 3182, 3184, 3191, 3200, 3208, 3495, 3579, 3732
Zero-point energy: 583.0 kJ/mol
Entropy at 298.15 K (vibrations below 60 cm^-1 counted as 60): 483.7 J/(mol K)
Rotational constants (GHz): 1.052, 0.551, 0.448

## COC(=O)[C@](N)(O)Cc1ccncc1, C9H12N2O3

Frequencies (harmonic, cm-1): 30, 36, 66, 104, 128, 155, 182, 232, 236, 276, 305, 334, 365, 387, 394, 419, 466, 492, 543, 619, 634, 678, 757, 790, 813, 846, 859, 890, 891, 916, 980, 998, 1004, 1010, 1034, 1092, 1094, 1116, 1174, 1185, 1218, 1231, 1238, 1247, 1268, 1280, 1313, 1354, 1373, 1445, 1463, 1480, 1498, 1499, 1506, 1532, 1609, 1649, 1670, 1781, 3054, 3068, 3130, 3154, 3168, 3174, 3187, 3193, 3211, 3495, 3578, 3730
Zero-point energy: 552.2 kJ/mol
Entropy at 298.15 K (vibrations below 60 cm^-1 counted as 60): 482.2 J/(mol K)
Rotational constants (GHz): 1.064, 0.546, 0.446